## Computed vibrations of C/C=C/[C@@]1(N)C[C@@H](/C=C(/NCN(C)C)c2nnon2)[C@H](CC)S1, C15H26N6OS (gas phase, harmonic)

Frequencies (harmonic, cm-1): 17, 26, 35, 43, 48, 52, 60, 66, 86, 113, 120, 146, 171, 175, 205, 207, 208, 235, 239, 251, 262, 273, 294, 305, 323, 328, 338, 354, 365, 399, 403, 418, 425, 434, 465, 488, 510, 572, 588, 608, 620, 660, 684, 687, 708, 758, 776, 808, 826, 856, 869, 880, 887, 921, 945, 961, 969, 994, 1001, 1028, 1047, 1058, 1064, 1069, 1069, 1073, 1080, 1091, 1103, 1110, 1122, 1126, 1143, 1159, 1179, 1198, 1230, 1236, 1252, 1256, 1268, 1285, 1288, 1311, 1319, 1325, 1329, 1332, 1345, 1366, 1373, 1386, 1401, 1417, 1418, 1429, 1439, 1472, 1477, 1478, 1482, 1491, 1492, 1496, 1501, 1506, 1506, 1510, 1512, 1520, 1535, 1569, 1640, 1703, 1718, 2936, 2936, 2943, 3010, 3020, 3022, 3030, 3032, 3033, 3074, 3079, 3082, 3090, 3094, 3107, 3115, 3121, 3126, 3135, 3142, 3143, 3150, 3156, 3478, 3582, 3626
Zero-point energy: 1089 kJ/mol
Entropy at 298.15 K (vibrations below 60 cm^-1 counted as 60): 708.4 J/(mol K)
Rotational constants (GHz): 0.271, 0.138, 0.118